Conformers of CN[C@H]1C[C@H](C(=O)O)c2ncncc2[C@H]1CCO, computed (gas phase, atoms numbered as in the SMILES, hydrogens last, ±0.1 kcal/mol)

conformer: shape | energy above the lowest (kcal/mol)
- 1: C1-N2-C3-C4 79°; C4-C5-C6-O7 6°; C5-C6-O8-H27 9°; C14-C15-C16-C17 -172°; C15-C16-C17-O18 48°; hydrogen bond O8-H···N10 1.87 Å | 0.00
- 2: C1-N2-C3-C4 167°; C4-C5-C6-O7 102°; C5-C6-O8-H27 179°; C14-C15-C16-C17 -171°; C15-C16-C17-O18 -79°; hydrogen bond O18-H···N2 1.84 Å | 0.29
- 3: C1-N2-C3-C4 54°; C4-C5-C6-O7 105°; C5-C6-O8-H27 179°; C14-C15-C16-C17 172°; C15-C16-C17-O18 -82°; hydrogen bond O18-H···N2 1.89 Å | 0.51
- 4: C1-N2-C3-C4 59°; C4-C5-C6-O7 -67°; C5-C6-O8-H27 -179°; C14-C15-C16-C17 63°; C15-C16-C17-O18 80°; hydrogen bond O18-H···N2 1.85 Å | 1.01
- 5: C1-N2-C3-C4 76°; C4-C5-C6-O7 -90°; C5-C6-O8-H27 -177°; C14-C15-C16-C17 -64°; C15-C16-C17-O18 -56° | 1.82